Deprotonation enthalpies (computed, gas phase, 298.15 K, ±2 kJ/mol)

CCCOc1cccc(NC(C)=O)c1

ion formed	atom	deprotonation enthalpy (kJ/mol)
CCCOc1cccc([N-]C(C)=O)c1	N	1455
[CH2-]C(=O)Nc1cccc(OCCC)c1	C	1531

CCOc1cccc(C(=O)O)c1

ion formed	atom	deprotonation enthalpy (kJ/mol)
CCOc1cccc(C(=O)[O-])c1	O	1422

CCOc1cccc(C(N)=O)c1

ion formed	atom	deprotonation enthalpy (kJ/mol)
CCOc1cccc(C([NH-])=O)c1	N	1481

CCOc1cccc(CN)c1

ion formed	atom	deprotonation enthalpy (kJ/mol)
CCOc1cccc(C[NH-])c1	N	1628